# Electron affinities of radicals, computed (gas phase, 298.15 K, from a machine-learned potential, ±2 kJ/mol)

radical: anion, electron affinity (kJ/mol)
CC(C)c1cnccc1[NH]: CC(C)c1cnccc1[NH-], 220
CC(C)c1cnccc1C[O]: CC(C)c1cnccc1C[O-], 235